Computed proton affinities (isolated molecules, 298.15 K, ±0.5 kcal/mol)

CN(C=Cc1cccs1)CF:

ion formed            atom  proton affinity (kcal/mol)
C[NH+](C=Cc1cccs1)CF  N     212.2

O=CCNS(=O)(=O)CBr:

ion formed             atom  proton affinity (kcal/mol)
O=CCNS(=O)(=[OH+])CBr  O     194.4
O=S(=O)(CBr)NCC=[OH+]  O     193.5

CCOc1cccc(C(C)C)c1:

ion formed              atom  proton affinity (kcal/mol)
CC[OH+]c1cccc(C(C)C)c1  O     194.0

O=C1OC(C(F)(F)F)CC1C1CC1:

ion formed                    atom  proton affinity (kcal/mol)
[OH+]=C1OC(C(F)(F)F)CC1C1CC1  O     197.0

CCc1cc(C(C)C)n[nH]1:

ion formed               atom  proton affinity (kcal/mol)
CCc1cc(C(C)C)[nH+][nH]1  N     225.8

COC(=O)c1ccc(Cl)c(CO)c1:

ion formed                    atom  proton affinity (kcal/mol)
COC(=[OH+])c1ccc(Cl)c(CO)c1   O     204.7
COC(=O)c1ccc(Cl)c(C[OH2+])c1  O     191.9
C[OH+]C(=O)c1ccc(Cl)c(CO)c1   O     182.4

C=CC1C(=O)NC1CC:

ion formed           atom  proton affinity (kcal/mol)
C=CC1C(=[OH+])NC1CC  O     211.1

CN(C)c1cccc(Br)n1:

ion formed             atom  proton affinity (kcal/mol)
CN(C)c1cccc(Br)[nH+]1  N     226.7
C[NH+](C)c1cccc(Br)n1  N     218.7

Sc1cocc1-c1ccccc1:

ion formed              atom  proton affinity (kcal/mol)
[SH2+]c1cocc1-c1ccccc1  S     190.3